Molecules relaxed and distorted, calculated positions (bohr). Atoms in the order of the SMILES, hydrogens last

**CO/C(CBr)=N/COC(F)(F)F**

0.0677 hartree higher:
| atom | x (bohr) | y (bohr) | z (bohr) |
| --- | --- | --- | --- |
| C1 | -2.138 | 2.861 | 4.055 |
| O2 | -0.586 | 0.943 | 4.152 |
| C3 | 0.464 | 0.140 | 1.875 |
| C4 | 2.473 | -1.727 | 2.051 |
| Br5 | 5.767 | -0.446 | 2.162 |
| N6 | -0.208 | 1.395 | 0.019 |
| C7 | 0.997 | 0.842 | -2.532 |
| O8 | -0.755 | 0.425 | -4.230 |
| C9 | -1.559 | -1.986 | -4.496 |
| F10 | -2.127 | -2.897 | -2.207 |
| F11 | 0.414 | -3.470 | -5.547 |
| F12 | -3.422 | -2.251 | -6.228 |
| H13 | -3.114 | 2.776 | 6.104 |
| H14 | -1.183 | 4.640 | 3.459 |
| H15 | -3.681 | 2.347 | 2.851 |
| H16 | 1.991 | -2.860 | 3.526 |
| H17 | 2.247 | -3.193 | 0.567 |
| H18 | 2.069 | 2.596 | -3.018 |
| H19 | 2.300 | -0.786 | -2.466 |

Relaxed:
| atom | x (bohr) | y (bohr) | z (bohr) |
| --- | --- | --- | --- |
| C1 | -2.298 | 2.894 | 4.083 |
| O2 | -0.526 | 0.853 | 4.082 |
| C3 | 0.515 | 0.309 | 1.844 |
| C4 | 2.346 | -1.841 | 2.124 |
| Br5 | 5.796 | -0.580 | 2.151 |
| N6 | -0.085 | 1.528 | -0.129 |
| C7 | 1.110 | 0.924 | -2.479 |
| O8 | -0.781 | 0.418 | -4.363 |
| C9 | -1.480 | -1.997 | -4.567 |
| F10 | -2.270 | -2.992 | -2.372 |
| F11 | 0.407 | -3.491 | -5.362 |
| F12 | -3.342 | -2.151 | -6.215 |
| H13 | -2.938 | 3.048 | 6.023 |
| H14 | -1.381 | 4.627 | 3.467 |
| H15 | -3.862 | 2.480 | 2.820 |
| H16 | 2.051 | -2.782 | 3.915 |
| H17 | 2.215 | -3.176 | 0.576 |
| H18 | 2.089 | 2.585 | -3.179 |
| H19 | 2.431 | -0.658 | -2.424 |

**CC[C@@H]1N[C@@H]1C=O**

Relaxed:
| atom | x (bohr) | y (bohr) | z (bohr) |
| --- | --- | --- | --- |
| C1 | 2.385 | -1.254 | -2.541 |
| C2 | 2.196 | -0.137 | 0.106 |
| C3 | 0.217 | 1.894 | 0.254 |
| N4 | -0.988 | 2.578 | 2.626 |
| C5 | -2.529 | 1.317 | 0.697 |
| C6 | -3.284 | -1.340 | 1.106 |
| O7 | -2.428 | -2.665 | 2.765 |
| H8 | 3.908 | -2.630 | -2.657 |
| H9 | 2.745 | 0.211 | -3.943 |
| H10 | 0.630 | -2.201 | -3.058 |
| H11 | 1.776 | -1.615 | 1.477 |
| H12 | 4.001 | 0.697 | 0.650 |
| H13 | 0.550 | 3.506 | -0.967 |
| H14 | -0.553 | 1.235 | 3.935 |
| H15 | -3.923 | 2.489 | -0.232 |
| H16 | -4.705 | -2.088 | -0.221 |

0.0184 hartree higher:
| atom | x (bohr) | y (bohr) | z (bohr) |
| --- | --- | --- | --- |
| C1 | 2.435 | -1.269 | -2.580 |
| C2 | 2.154 | -0.134 | 0.121 |
| C3 | 0.089 | 1.969 | 0.308 |
| N4 | -1.018 | 2.593 | 2.634 |
| C5 | -2.607 | 1.421 | 0.744 |
| C6 | -3.252 | -1.327 | 1.170 |
| O7 | -2.436 | -2.721 | 2.784 |
| H8 | 4.088 | -2.596 | -2.598 |
| H9 | 2.856 | 0.056 | -3.939 |
| H10 | 0.587 | -2.111 | -3.103 |
| H11 | 1.748 | -1.739 | 1.522 |
| H12 | 4.035 | 0.596 | 0.652 |
| H13 | 0.584 | 3.522 | -0.980 |
| H14 | -0.459 | 1.290 | 3.890 |
| H15 | -4.101 | 2.633 | -0.192 |
| H16 | -4.733 | -2.144 | -0.143 |

**C=C/C=C/C=C\c1ccco1**

0.0142 hartree higher:
| atom | x (bohr) | y (bohr) | z (bohr) |
| --- | --- | --- | --- |
| C1 | 2.974 | 4.098 | 7.164 |
| C2 | 1.638 | 3.120 | 5.247 |
| C3 | 2.731 | 1.561 | 3.286 |
| C4 | 1.391 | 0.571 | 1.353 |
| C5 | 2.558 | -0.976 | -0.567 |
| C6 | 1.453 | -2.067 | -2.595 |
| C7 | -1.144 | -2.002 | -3.398 |
| C8 | -2.269 | -3.087 | -5.454 |
| C9 | -4.880 | -2.428 | -5.352 |
| C10 | -5.161 | -0.995 | -3.247 |
| O11 | -2.914 | -0.713 | -2.031 |
| H12 | 4.981 | 3.748 | 7.331 |
| H13 | 2.093 | 5.250 | 8.599 |
| H14 | -0.373 | 3.492 | 5.120 |
| H15 | 4.744 | 1.184 | 3.406 |
| H16 | -0.613 | 0.943 | 1.231 |
| H17 | 4.571 | -1.289 | -0.343 |
| H18 | 2.641 | -3.169 | -3.842 |
| H19 | -1.438 | -4.079 | -6.691 |
| H20 | -6.346 | -2.946 | -6.660 |
| H21 | -6.753 | -0.076 | -2.388 |

Relaxed:
| atom | x (bohr) | y (bohr) | z (bohr) |
| --- | --- | --- | --- |
| C1 | 2.974 | 4.098 | 7.164 |
| C2 | 1.638 | 3.120 | 5.247 |
| C3 | 2.731 | 1.561 | 3.286 |
| C4 | 1.391 | 0.571 | 1.353 |
| C5 | 2.558 | -0.976 | -0.567 |
| C6 | 1.453 | -2.067 | -2.595 |
| C7 | -1.144 | -2.002 | -3.398 |
| C8 | -2.269 | -3.087 | -5.454 |
| C9 | -4.880 | -2.428 | -5.352 |
| C10 | -5.161 | -0.995 | -3.247 |
| O11 | -2.914 | -0.713 | -2.031 |
| H12 | 4.981 | 3.748 | 7.331 |
| H13 | 2.093 | 5.250 | 8.599 |
| H14 | -0.373 | 3.492 | 5.120 |
| H15 | 4.744 | 1.184 | 3.406 |
| H16 | -0.613 | 0.943 | 1.231 |
| H17 | 4.571 | -1.289 | -0.343 |
| H18 | 2.641 | -3.169 | -3.842 |
| H19 | -1.324 | -4.214 | -6.859 |
| H20 | -6.346 | -2.946 | -6.660 |
| H21 | -6.753 | -0.076 | -2.388 |